# Acidities (calculated, gas phase, 298.15 K, ±0.5 kcal/mol)

## NC(=O)COCBr

ion formed,atom,deprotonation enthalpy (kcal/mol)
[NH-]C(=O)COCBr,N,349.4
NC(=O)[CH-]OCBr,C,365.5

## CC(C)COC(=O)NCO

ion formed,atom,deprotonation enthalpy (kcal/mol)
CC(C)COC(=O)[N-]CO,N,353.7
CC(C)COC(=O)NC[O-],O,364.2

## C=CCCC(=O)SCOC(F)(F)F

ion formed,atom,deprotonation enthalpy (kcal/mol)
C=CC[CH-]C(=O)SCOC(F)(F)F,C,346.7

## CC(=O)COC(=O)c1cccc(Br)c1

ion formed,atom,deprotonation enthalpy (kcal/mol)
CC(=O)[CH-]OC(=O)c1cccc(Br)c1,C,353.2
[CH2-]C(=O)COC(=O)c1cccc(Br)c1,C,357.2

## COC(=O)CN=CCC1CC1

ion formed,atom,deprotonation enthalpy (kcal/mol)
COC(=O)[CH-]N=CCC1CC1,C,359.1

## COC(=O)C1CCN(CO)C(=O)C1

ion formed,atom,deprotonation enthalpy (kcal/mol)
COC(=O)[C-]1CCN(CO)C(=O)C1,C,360.2
COC(=O)C1CCN(C[O-])C(=O)C1,O,362.0
COC(=O)C1[CH-]C(=O)N(CO)CC1,C,362.1

## C#CCCCCOC(C)=O

ion formed,atom,deprotonation enthalpy (kcal/mol)
C#CCCCCOC([CH2-])=O,C,370.5
[C-]#CCCCCOC(C)=O,C,374.9

## CC(C)C1CC(=O)N(C(=O)O)C1

ion formed,atom,deprotonation enthalpy (kcal/mol)
CC(C)C1CC(=O)N(C(=O)[O-])C1,O,342.6
CC(C)C1[CH-]C(=O)N(C(=O)O)C1,C,348.2

## C=Cc1occ(C(N)=O)c1C(=Nc1cccnc1F)C(=O)O

ion formed,atom,deprotonation enthalpy (kcal/mol)
C=Cc1occ(C(N)=O)c1C(=Nc1cccnc1F)C(=O)[O-],O,315.7

## COCCCCC[N+](=O)[O-]

ion formed,atom,deprotonation enthalpy (kcal/mol)
COCCCC[CH-][N+](=O)[O-],C,353.1